Geometry (computed, gas phase, Å, at the energy minimum)

NC(=O)Cc1cnncc1NS(=O)(=O)[C@H]1C[C@H]2CCC[C@H]21, C13H18N4O3S:

39
NC(=O)Cc1cnncc1NS(=O)(=O)[C@H]1C[C@H]2CCC[C@H]21
N 3.723 1.884 1.286
C 2.377 1.876 1.229
O 1.769 1.762 0.173
C 1.645 2.001 2.551
C 0.960 0.718 2.940
C 1.439 -0.044 4.002
N 0.884 -1.161 4.458
N -0.244 -1.579 3.888
C -0.769 -0.905 2.872
C -0.192 0.249 2.314
N -0.712 0.937 1.221
S -2.056 0.516 0.359
O -3.078 0.155 1.287
O -2.246 1.588 -0.560
C -1.576 -0.942 -0.518
C -2.478 -1.406 -1.680
C -1.194 -1.867 -2.420
C -0.949 -1.384 -3.856
C 0.193 -0.367 -3.716
C -0.042 0.261 -2.341
C -0.357 -0.958 -1.469
H 4.241 1.778 0.432
H 4.216 1.971 2.153
H 2.324 2.298 3.349
H 0.901 2.790 2.426
H 2.332 0.269 4.530
H -1.703 -1.295 2.499
H -0.020 1.440 0.660
H -1.478 -1.718 0.242
H -3.231 -2.150 -1.439
H -2.945 -0.559 -2.180
H -1.011 -2.930 -2.280
H -0.701 -2.197 -4.535
H -1.843 -0.893 -4.245
H 0.210 0.369 -4.519
H 1.153 -0.889 -3.724
H -0.899 0.932 -2.388
H 0.805 0.832 -1.966
H 0.549 -1.381 -1.036

Rotational constants (GHz): 0.418, 0.219, 0.178

NC(=O)Cc1cnncc1NS(=O)(=O)[C@H]1C[C@@H]2CCC[C@@H]21, C13H18N4O3S:

39
NC(=O)Cc1cnncc1NS(=O)(=O)[C@H]1C[C@@H]2CCC[C@@H]21
N 0.697 4.575 0.329
C 0.359 3.472 1.027
O 1.138 2.545 1.198
C -1.054 3.430 1.578
C -1.928 2.472 0.812
C -2.964 2.947 0.011
N -3.814 2.193 -0.674
N -3.703 0.870 -0.571
C -2.748 0.336 0.181
C -1.792 1.088 0.884
N -0.767 0.535 1.648
S -0.366 -1.067 1.704
O 0.714 -1.129 2.632
O -1.559 -1.821 1.907
C 0.251 -1.425 0.092
C 1.565 -0.708 -0.283
C 2.267 -2.078 -0.436
C 2.514 -2.521 -1.877
C 1.134 -2.940 -2.394
C 0.510 -3.647 -1.188
C 0.954 -2.805 0.003
H 1.613 4.620 -0.080
H 0.051 5.323 0.174
H -1.511 4.418 1.561
H -0.977 3.109 2.618
H -3.125 4.015 -0.082
H -2.755 -0.742 0.236
H 0.054 1.134 1.759
H -0.583 -1.294 -0.598
H 1.967 -0.087 0.515
H 1.499 -0.115 -1.195
H 3.131 -2.208 0.209
H 2.979 -1.738 -2.478
H 3.181 -3.385 -1.884
H 1.184 -3.572 -3.278
H 0.547 -2.057 -2.659
H 0.929 -4.651 -1.094
H -0.574 -3.743 -1.249
H 0.983 -3.348 0.945

Rotational constants (GHz): 0.427, 0.198, 0.180

Cc1ccc(-c2ccnc(C=O)n2)cc1, C12H10N2O:

25
Cc1ccc(-c2ccnc(C=O)n2)cc1
C -0.458 4.434 0.006
C -0.357 2.937 -0.058
C 0.734 2.271 0.505
C 0.826 0.889 0.474
C -0.175 0.128 -0.137
C -0.050 -1.342 -0.172
C -0.815 -2.150 -1.021
C -0.618 -3.517 -0.960
N 0.274 -4.077 -0.137
C 0.965 -3.219 0.613
C 1.983 -3.863 1.511
O 2.730 -3.252 2.230
N 0.853 -1.895 0.645
C -1.269 0.787 -0.699
C -1.356 2.172 -0.657
H 0.522 4.894 -0.112
H -0.858 4.752 0.970
H -1.115 4.818 -0.771
H 1.522 2.846 0.973
H 1.669 0.380 0.917
H -1.528 -1.733 -1.715
H -1.183 -4.190 -1.591
H 1.988 -4.962 1.444
H -2.070 0.227 -1.160
H -2.214 2.666 -1.096

Rotational constants (GHz): 1.437, 0.317, 0.261